## Bonds broken and formed (calculated, gas phase, 298.15 K, bond dissociation enthalpies in kJ/mol, machine-learned potential, ±2 kJ/mol)

COOc1ccc(O)cc1 + CCl (chloromethane) -> C (methane) + COOc1ccc(O)c(Cl)c1
Broken: H-C in COOc1ccc(O)cc1 473.6, C-Cl in CCl (chloromethane) 349.7
Formed: H-C in C (methane) 438.0, C-Cl in COOc1ccc(O)c(Cl)c1 412.6
ΔH = 823.3 - 850.6 = -27.3 kJ/mol